**Reaction enthalpies from bond strengths, computed (isolated molecules, 298.15 K, bond dissociation enthalpies in kJ/mol, from a machine-learned potential, ±1.8 kJ/mol)**

C=C(O)CN + Br → NCC(O)=CBr + [H][H]; broken C-H in C=C(O)CN 480.0, Br-H in Br 364.7; formed C-Br in NCC(O)=CBr 351.2, H-H in [H][H] 435.4; ΔH 844.7 - 786.6 = 58.1 kJ/mol